Calculated conformers (isolated molecules, atoms numbered as in the SMILES, hydrogens last, from a machine-learned potential, ±0.4 kJ/mol):

CCO[C@@H]1C[C@@H]2CCO[C@@H]2N(C(F)F)C1:

| conformer | shape | ΔE (kJ/mol) |
| --- | --- | --- |
| 1 | C1-C2-O3-C4 -179°; C2-O3-C4-C5 -78°; C10-N11-C12-F13 -166°; O3 on C4 axial; C7 on C6 axial; O9 on C10 equatorial; C12 on N11 equatorial | 0.0 |
| 2 | C1-C2-O3-C4 -179°; C2-O3-C4-C5 -81°; C10-N11-C12-F13 -160°; O3 on C4 equatorial; C7 on C6 equatorial; O9 on C10 axial; C12 on N11 axial | 4.4 |
| 3 | C1-C2-O3-C4 -179°; C2-O3-C4-C5 -161°; C10-N11-C12-F13 -169° | 5.9 |
| 4 | C1-C2-O3-C4 83°; C2-O3-C4-C5 -156°; C10-N11-C12-F13 -160°; O3 on C4 equatorial; C7 on C6 equatorial; O9 on C10 axial; C12 on N11 axial | 6.6 |
| 5 | C1-C2-O3-C4 -83°; C2-O3-C4-C5 -91°; C10-N11-C12-F13 -160°; O3 on C4 equatorial; C7 on C6 equatorial; O9 on C10 axial; C12 on N11 axial | 8.3 |

CCO[C@@H]1C[C@H]2CCO[C@H]2N(C(F)F)C1:

| conformer | shape | ΔE (kJ/mol) |
| --- | --- | --- |
| 1 | C1-C2-O3-C4 177°; C2-O3-C4-C5 -163°; C10-N11-C12-F13 -78°; O3 on C4 equatorial; C7 on C6 axial; O9 on C10 equatorial; C12 on N11 equatorial | 0.0 |
| 2 | C1-C2-O3-C4 -176°; C2-O3-C4-C5 -76°; C10-N11-C12-F13 -77°; O3 on C4 equatorial; C7 on C6 axial; O9 on C10 equatorial; C12 on N11 equatorial | 1.9 |
| 3 | C1-C2-O3-C4 84°; C2-O3-C4-C5 -156°; C10-N11-C12-F13 -78°; O3 on C4 equatorial; C7 on C6 axial; O9 on C10 equatorial; C12 on N11 equatorial | 4.2 |
| 4 | C1-C2-O3-C4 -180°; C2-O3-C4-C5 -83°; C10-N11-C12-F13 -74° | 10.2 |
| 5 | C1-C2-O3-C4 -176°; C2-O3-C4-C5 -159°; C10-N11-C12-F13 170° | 14.1 |

CC(C)C[C@@](N)(C#N)C1CCC1:

| conformer | shape | ΔE (kJ/mol) |
| --- | --- | --- |
| 1 | C1-C2-C4-C5 66°; C2-C4-C5-N6 169°; C4-C5-N6-H22 58°; C4-C5-C9-C10 173° | 0.0 |
| 2 | C1-C2-C4-C5 -60°; C2-C4-C5-N6 -49°; C4-C5-N6-H22 178°; C4-C5-C9-C10 175° | 0.7 |
| 3 | C1-C2-C4-C5 -180°; C2-C4-C5-N6 -85°; C4-C5-N6-H22 -178°; C4-C5-C9-C10 -70° | 2.8 |
| 4 | C1-C2-C4-C5 -61°; C2-C4-C5-N6 -46°; C4-C5-N6-H22 65°; C4-C5-C9-C10 -49° | 6.0 |
| 5 | C1-C2-C4-C5 -60°; C2-C4-C5-N6 -49°; C4-C5-N6-H22 -179°; C4-C5-C9-C10 51° | 8.1 |